Enthalpies of isomers, computed (gas phase, 298.15 K)

C7H13BrO2Si (±0.2 kcal/mol)

isomer	ΔH relative to the lowest isomer listed (kcal/mol)
C[Si](C)(C)/C=C/C(=O)OCBr	0.0
C[Si](C)(C)/C=C\C(=O)OCBr	0.7

C17H18N4O2 (±1 kcal/mol)

isomer	ΔH relative to the lowest isomer listed (kcal/mol)
CNc1nc([C@@H](O)c2cc[nH]c2)c2ccccc2c1NC(C)=O	0.0
CCOc1nc2[nH]ccc2cc1NCc1ccc(/C=N/O)cc1	46.7
CO[C@@H]1CCC[C@H]1OCc1nc2ccnnc2c2ncccc12	53.8

C9H9NO3 (±0.2 kcal/mol)

isomer	ΔH relative to the lowest isomer listed (kcal/mol)
O=[N+]([O-])C/C(O)=C/c1ccccc1	0.0
O=[N+]([O-])C/C(O)=C\c1ccccc1	1.8

C10H20Si (±0.2 kcal/mol)

isomer	ΔH relative to the lowest isomer listed (kcal/mol)
C=C[C@@H]1CCC[C@H]1[Si](C)(C)C	0.0
C=C[C@@H]1CCC[C@@H]1[Si](C)(C)C	1.6

C7H8FN (±0.4 kcal/mol)

isomer	ΔH relative to the lowest isomer listed (kcal/mol)
CCc1cccnc1F	0.0
CNc1ccccc1F	7.7

C6H16N3OP (±0.2 kcal/mol)

isomer	ΔH relative to the lowest isomer listed (kcal/mol)
CP(C)[C@@H]1CNCO[C@H]1NN	0.0
CP(C)[C@@H]1CNCO[C@@H]1NN	0.4